Conformers, calculated (isolated molecules, atoms numbered as in the SMILES, hydrogens last, ±0.1 kcal/mol)

C[C@@H]([C@H]1CCNC1)[C@@H]1Cc2ccnnc2C1:

conformer: shape, ΔE (kcal/mol)
1: C1-C2-C3-C4 -175°; C1-C2-C8-C9 63°, 0.00
2: C1-C2-C3-C4 -179°; C1-C2-C8-C9 62°, 0.18
3: C1-C2-C3-C4 65°; C1-C2-C8-C9 170°, 0.26
4: C1-C2-C3-C4 -166°; C1-C2-C8-C9 174°, 0.57
5: C1-C2-C3-C4 -53°; C1-C2-C8-C9 178°, 0.63

C[C@H]([C@H]1CCNC1)[C@@H]1S[C@@H]2NCC[C@H]12:

1: C1-C2-C3-C4 -60°; C1-C2-C8-S9 -56°, 0.00
2: C1-C2-C3-C4 61°; C1-C2-C8-S9 36°, 1.02
3: C1-C2-C3-C4 -179°; C1-C2-C8-S9 -48°, 2.05
4: C1-C2-C3-C4 58°; C1-C2-C8-S9 -51°, 2.07
5: C1-C2-C3-C4 62°; C1-C2-C8-S9 -48°, 2.29

C[C@H]([C@@H]1CCNC1)[C@H]1S[C@H]2NCC[C@@H]12:

1: C1-C2-C3-C4 170°; C1-C2-C8-S9 -173°, 0.00
2: C1-C2-C3-C4 67°; C1-C2-C8-S9 -179°, 1.31
3: C1-C2-C3-C4 59°; C1-C2-C8-S9 -179°, 1.88
4: C1-C2-C3-C4 -61°; C1-C2-C8-S9 -170°, 2.03
5: C1-C2-C3-C4 172°; C1-C2-C8-S9 -46°, 2.82

C[C@H](C1CCNCC1)[C@]1(C#N)Cc2nc(N)ccc2[C@H](/C=N\O)C1:

1: C1-C2-C3-C4 -37°; C1-C2-C9-C10 -169°; N14-C15-N16-H41 19°; C19-C20-C21-N22 152°; C21-N22-O23-H47 -177°; C2 on C3 equatorial, 0.00
2: C1-C2-C3-C4 -66°; C1-C2-C9-C10 50°; N14-C15-N16-H41 -155°; C19-C20-C21-N22 102°; C21-N22-O23-H47 177°; C2 on C3 equatorial, 0.96
3: C1-C2-C3-C4 -63°; C1-C2-C9-C10 51°; N14-C15-N16-H41 153°; C19-C20-C21-N22 -57°; C21-N22-O23-H47 178°; C2 on C3 equatorial, 1.77
4: C1-C2-C3-C4 -35°; C1-C2-C9-C10 -45°; N14-C15-N16-H41 153°; C19-C20-C21-N22 -57°; C21-N22-O23-H47 177°; C2 on C3 equatorial, 2.34
5: C1-C2-C3-C4 61°; C1-C2-C9-C10 -160°; N14-C15-N16-H41 -155°; C19-C20-C21-N22 153°; C21-N22-O23-H47 -177°; C2 on C3 equatorial, 2.41

C[C@H](C1CCNCC1)[C@]1(C#N)Cc2nc(N)ccc2[C@@H](/C=N\O)C1:

1: C1-C2-C3-C4 -66°; C1-C2-C9-C10 49°; N14-C15-N16-H41 19°; C19-C20-C21-N22 -156°; C21-N22-O23-H47 178°; C2 on C3 equatorial, 0.00
2: C1-C2-C3-C4 59°; C1-C2-C9-C10 49°; N14-C15-N16-H41 -18°; C19-C20-C21-N22 -156°; C21-N22-O23-H47 178°; C2 on C3 equatorial, 0.83
3: C1-C2-C3-C4 70°; C1-C2-C9-C10 57°; N14-C15-N16-H41 18°; C19-C20-C21-N22 -156°; C21-N22-O23-H47 178°; C2 on C3 equatorial, 1.00
4: C1-C2-C3-C4 58°; C1-C2-C9-C10 164°; N14-C15-N16-H41 -154°; C19-C20-C21-N22 -79°; C21-N22-O23-H47 -178°; C2 on C3 equatorial, 4.73
5: C1-C2-C3-C4 -179°; C1-C2-C9-C10 -40°; N14-C15-N16-H41 154°; C19-C20-C21-N22 -157°; C21-N22-O23-H47 178°; C2 on C3 equatorial, 5.05

C[C@H](C1CCNCC1)[C@H]1CCCc2cnncc21:

1: C1-C2-C3-C4 63°; C1-C2-C9-C10 174°; C2 on C3 equatorial, 0.00
2: C1-C2-C3-C4 -31°; C1-C2-C9-C10 63°; C2 on C3 equatorial, 0.65
3: C1-C2-C3-C4 -177°; C1-C2-C9-C10 73°; C2 on C3 equatorial, 0.91
4: C1-C2-C3-C4 74°; C1-C2-C9-C10 -78°; C2 on C3 equatorial, 1.73
5: C1-C2-C3-C4 148°; C1-C2-C9-C10 -179°; C2 on C3 equatorial, 2.22